Bond dissociation enthalpy by substituent (calculated, isolated molecules, 298.15 K, ±0.5 kcal/mol)

| substituent | molecule | product | bond dissociation enthalpy (kcal/mol) |
| --- | --- | --- | --- |
| chloromethyl | CSCOC(=O)OCCCl | CSCOC([O])=O + [CH2]CCl | 88.9 |
| vinyl | C=CCOC(=O)OCSC | [CH2]C=C + CSCOC([O])=O | 74.7 |
| dimethylphosphino | CSCOC(=O)OCP(C)C | CSCOC([O])=O + [CH2]P(C)C | 82.3 |
| H | COC(=O)OCSC | [CH3] + CSCOC([O])=O | 87.4 |
| phenoxy | CSCOC(=O)OCOc1ccccc1 | CSCOC([O])=O + [CH2]Oc1ccccc1 | 89.9 |
| fluoromethyl | CSCOC(=O)OCCF | CSCOC([O])=O + [CH2]CF | 88.5 |
| 2-thienyl | CSCOC(=O)OCc1cccs1 | CSCOC([O])=O + [CH2]c1cccs1 | 74.7 |
| 2-furyl | CSCOC(=O)OCc1ccco1 | CSCOC([O])=O + [CH2]c1ccco1 | 72.5 |

| substituent | molecule | product | bond dissociation enthalpy (kcal/mol) |
| --- | --- | --- | --- |
| chloromethyl | ClCC(c1ccccc1)c1cccs1 | ClCC(c1c[c]ccc1)c1cccs1 + [H] | 112.8 |
| cyclobutyl | c1ccc(C(c2cccs2)C2CCC2)cc1 | [c]1cccc(C(c2cccs2)C2CCC2)c1 + [H] | 112.4 |
| methoxycarbonyl | COC(=O)C(c1ccccc1)c1cccs1 | COC(=O)C(c1c[c]ccc1)c1cccs1 + [H] | 112.7 |
| allyl | C=CCC(c1ccccc1)c1cccs1 | C=CCC(c1c[c]ccc1)c1cccs1 + [H] | 112.5 |
| H | 2-benzylthiophene, c1ccc(Cc2cccs2)cc1 | [c]1cccc(Cc2cccs2)c1 + [H] | 112.4 |
| nitro | O=[N+]([O-])C(c1ccccc1)c1cccs1 | O=[N+]([O-])C(c1c[c]ccc1)c1cccs1 + [H] | 113.0 |